Calculated reaction enthalpies from bond strengths (isolated molecules, 298.15 K, bond dissociation enthalpies in kJ/mol, ±1.9 kJ/mol):

C=CCC(N)CC + Br → CCC(N)Br + C=CC: ΔH -4 kJ/mol
  broken: C-C in C=CCC(N)CC 290, Br-H in Br 365
  formed: C-Br in CCC(N)Br 293, C-H in C=CC 366